## Enthalpies of isomers, calculated (gas phase, 298.15 K, ±1 kJ/mol)

### C12H13NO2

isomer                               enthalpy above the lowest of these (kJ/mol)
NC(=O)/C=C/[C@@H]1C[C@H]1Oc1ccccc1   0.2
NC(=O)/C=C\[C@@H]1C[C@@H]1Oc1ccccc1  0.0
NC(=O)/C=C/[C@@H]1C[C@@H]1Oc1ccccc1  0.6
NC(=O)/C=C\[C@@H]1C[C@H]1Oc1ccccc1   3.8

### C10H12N2O2

isomer                        enthalpy above the lowest of these (kJ/mol)
O=[N+]([O-])NC/C=C\Cc1ccccc1  2.4
O=[N+]([O-])NC/C=C/Cc1ccccc1  0.0